# Computed conformers (gas phase, atoms numbered as in the SMILES, hydrogens last, from a machine-learned potential, ±0.1 kcal/mol)

## CS(=O)(=O)CS(=O)(=O)NCC1CC1

conformer  shape                                                                                                                          energy above the lowest (kcal/mol)
1          C1-S2-C5-S6 -75°; S2-C5-S6-O7 53°; C5-S6-N9-C10 -80°; S6-N9-C10-C11 75°; N9-C10-C11-C12 -164°; hydrogen bond N9-H···O4 2.18 Å  0.00
2          C1-S2-C5-S6 73°; S2-C5-S6-O7 176°; C5-S6-N9-C10 66°; S6-N9-C10-C11 176°; N9-C10-C11-C12 148°; hydrogen bond N9-H···O4 2.25 Å   0.29
3          C1-S2-C5-S6 -72°; S2-C5-S6-O7 48°; C5-S6-N9-C10 103°; S6-N9-C10-C11 -148°; N9-C10-C11-C12 -149°                                3.05
4          C1-S2-C5-S6 72°; S2-C5-S6-O7 -176°; C5-S6-N9-C10 -107°; S6-N9-C10-C11 -88°; N9-C10-C11-C12 -150°                               3.16
5          C1-S2-C5-S6 -74°; S2-C5-S6-O7 -179°; C5-S6-N9-C10 -56°; S6-N9-C10-C11 -57°; N9-C10-C11-C12 102°                                3.75

## NS(=O)(=O)[C@@H]1NC[C@@H](Br)[C@H]1B(O)O

conformer  shape                                                                                                                                 energy above the lowest (kcal/mol)
1          H14-N1-S2-O3 -23°; N1-S2-C5-N6 -58°; C8-C10-B11-O12 -26°; C10-B11-O12-H22 -177°; C10-B11-O13-H23 5°; hydrogen bond O13-H···O3 1.90 Å  0.00
2          H14-N1-S2-O3 20°; N1-S2-C5-N6 56°; C8-C10-B11-O12 -26°; C10-B11-O12-H22 -177°; C10-B11-O13-H23 7°; hydrogen bond O13-H···O4 1.86 Å    0.58
3          H14-N1-S2-O3 -170°; N1-S2-C5-N6 51°; C8-C10-B11-O12 157°; C10-B11-O12-H22 7°; C10-B11-O13-H23 -177°; hydrogen bond O12-H···O4 1.84 Å  1.15
4          H14-N1-S2-O3 12°; N1-S2-C5-N6 -55°; C8-C10-B11-O12 157°; C10-B11-O12-H22 7°; C10-B11-O13-H23 -176°; hydrogen bond O12-H···O3 1.93 Å   3.60
5          H14-N1-S2-O3 171°; N1-S2-C5-N6 -57°; C8-C10-B11-O12 -65°; C10-B11-O12-H22 178°; C10-B11-O13-H23 179°                                  5.02

## NS(=O)(=O)[C@@H]1NC[C@H](Br)[C@H]1B(O)O

conformer  shape                                                                                                                                energy above the lowest (kcal/mol)
1          H14-N1-S2-O3 -172°; N1-S2-C5-N6 46°; C8-C10-B11-O12 3°; C10-B11-O12-H22 179°; C10-B11-O13-H23 -2°; hydrogen bond O13-H···O4 1.90 Å   0.00
2          H14-N1-S2-O3 176°; N1-S2-C5-N6 -60°; C8-C10-B11-O12 177°; C10-B11-O12-H22 0°; C10-B11-O13-H23 180°; hydrogen bond O12-H···O3 1.99 Å  0.17
3          H14-N1-S2-O3 -46°; N1-S2-C5-N6 61°; C8-C10-B11-O12 -1°; C10-B11-O12-H22 180°; C10-B11-O13-H23 0°; hydrogen bond O13-H···O3 1.99 Å    2.20
4          H14-N1-S2-O3 -56°; N1-S2-C5-N6 -61°; C8-C10-B11-O12 145°; C10-B11-O12-H22 8°; C10-B11-O13-H23 -6°; hydrogen bond O12-H···O4 1.86 Å   4.90
5          H14-N1-S2-O3 137°; N1-S2-C5-N6 -175°; C8-C10-B11-O12 -125°; C10-B11-O12-H22 179°; C10-B11-O13-H23 -179°                              7.39